Computed forces (±0.00018 hartree/bohr), one bond to hydrogen stretched or pressed. Atoms in the order of the SMILES, hydrogens last

molecule                     bond     relaxed length (bohr)  length (bohr)  force on H, away from its neighbour (hartree/bohr)  energy above the relaxed shape (hartree)
O[C@H](Cl)CCc1ccc(Cl)cc1     C5–H18   2.059                  1.894          0.0719                                              0.0054
O=C(C[C@H]1CO1)/N=C\CF       C3–H12   2.062                  2.268          -0.0511                                             0.0058
CC(=O)N[C@H]1CSCS1           C1–H11   2.052                  1.805          0.1272                                              0.0139
C=CC[C@H](Cc1ccccc1)C(=O)O   C2–H17   2.052                  2.666          -0.0894                                             0.0372
CS(=O)(=O)OCC(=O)CCc1ccccc1  C16–H30  2.045                  1.880          0.0762                                              0.0058
CC(=O)O[C@H](C#N)CP(C)C      C5–H15   2.058                  2.265          -0.0512                                             0.0058